**Heats of reaction (calculated, isolated molecules, 298.15 K, machine-learned potential, ±0.5 kcal/mol)**

| reaction | heat of reaction (kcal/mol) |
| --- | --- |
| O=C(Br)CCF + C ⇌ CC(=O)Br + CCF | 0.2 |
| O=C(Br)CCF + ClCl ⇌ O=C(Br)CC(F)Cl + Cl | -29.7 |
| O=C(Br)CCF + Cl ⇌ O=C(Cl)CCF + Br | 0.8 |
| O=C(Br)CCF + ClCl ⇌ O=C(Br)C(Cl)CF + Cl | -23.8 |
| O=C(Br)CCO + C ⇌ CCCO + O=CBr | 12.6 |
| O=C(Br)CCO + C ⇌ CCC(=O)Br + CO | 5.9 |
| O=C(Br)CCO ⇌ C=CC(=O)Br + O | 10.0 |
| O=C(Br)CCO + ClCl ⇌ O=C(Br)C(Cl)CO + Cl | -24.5 |
| O=C(Br)CF + ClCl ⇌ O=C(Br)C(F)Cl + Cl | -25.0 |
| O=C(Br)CF + Cl ⇌ O=C(Cl)CF + Br | 1.0 |
| O=C(Br)CF + C ⇌ CCF + O=CBr | 5.1 |
| O=C(Br)CF + C ⇌ CC(=O)Br + CF | 0.0 |
| O=C(Br)CO + C ⇌ CC(=O)Br + CO | 4.0 |
| O=C(Br)CO ⇌ O=CC(=O)Br + [H][H] | 26.0 |
| O=C(Br)CO + Cl ⇌ O=C(Cl)CO + Br | 0.8 |
| O=C(Br)CO + C ⇌ CCO + O=CBr | 9.9 |